Calculated positions (Å), relaxed positions (Å), forces (eV/Å, ±0.009) and work on the way back, half of force times distance (eV), distorted molecules. Atoms in the order of the SMILES, hydrogens last

# FC(F)(F)Oc1cccc(/C=C\CCl)c1

atom x y z x0 y0 z0 Fx Fy Fz work
F1 -0.50 4.76 1.55 -0.50 4.76 1.55 0.43 -1.19 -0.22 0.00
C2 0.11 3.17 1.32 -0.03 3.54 1.37 -3.70 10.65 2.24 2.29
F3 -0.58 2.74 2.29 -0.58 2.74 2.29 0.13 -3.22 0.85 0.00
F4 1.28 3.55 1.61 1.28 3.55 1.61 2.46 -2.20 -0.03 0.00
O5 -0.33 3.16 0.12 -0.33 3.16 0.12 0.68 -2.46 -1.11 0.00
C6 0.06 1.86 -0.24 0.06 1.86 -0.24 -0.07 -1.43 -1.71 0.00
C7 1.33 1.65 -0.76 1.33 1.65 -0.76 0.09 -0.04 -0.03 0.00
C8 1.67 0.37 -1.17 1.67 0.37 -1.17 0.05 -0.04 0.03 0.00
C9 0.76 -0.68 -1.05 0.76 -0.68 -1.05 0.00 0.02 -0.02 0.00
C10 -0.51 -0.46 -0.52 -0.51 -0.46 -0.52 0.01 -0.05 0.06 0.00
C11 -1.51 -1.53 -0.39 -1.51 -1.53 -0.39 -0.07 -0.02 -0.02 0.00
C12 -1.30 -2.80 -0.02 -1.30 -2.80 -0.02 0.01 0.01 0.01 0.00
C13 0.00 -3.36 0.43 0.00 -3.36 0.43 0.02 -0.02 -0.02 0.00
Cl14 0.76 -4.36 -0.86 0.76 -4.36 -0.86 -0.01 0.01 0.00 0.00
C15 -0.86 0.84 -0.13 -0.86 0.84 -0.13 -0.02 -0.10 0.00 0.00
H16 2.02 2.48 -0.84 2.02 2.48 -0.84 0.01 0.02 -0.04 0.00
H17 2.65 0.18 -1.59 2.65 0.18 -1.59 -0.01 0.01 0.00 0.00
H18 1.03 -1.66 -1.41 1.03 -1.66 -1.41 -0.01 0.02 0.00 0.00
H19 -2.54 -1.24 -0.61 -2.54 -1.24 -0.61 0.03 0.00 0.00 0.00
H20 -2.14 -3.48 0.00 -2.14 -3.48 0.00 0.00 0.01 0.00 0.00
H21 -0.13 -4.03 1.27 -0.13 -4.03 1.27 -0.01 0.01 0.01 0.00
H22 0.72 -2.59 0.69 0.72 -2.59 0.69 0.02 0.01 0.02 0.00
H23 -1.84 1.06 0.27 -1.84 1.06 0.27 -0.03 0.01 -0.02 0.00

Sum of the work: 2.29 eV. Energy above the relaxed shape: 2.97 eV

# CS(=O)(=O)C1CCN([N+](=O)[O-])CC1

atom x y z x0 y0 z0 Fx Fy Fz work
C1 3.01 -1.70 -0.06 2.98 -1.65 0.00 -2.54 6.95 0.03 0.21
S2 1.29 -2.06 -0.15 1.27 -2.10 -0.02 -3.74 -4.76 2.94 0.32
O3 0.78 -2.47 1.27 0.91 -2.55 1.29 2.02 0.71 -4.34 0.06
O4 1.07 -3.02 -1.31 1.06 -2.94 -1.16 0.77 2.68 2.75 0.31
C5 0.40 -0.54 -0.39 0.41 -0.56 -0.33 0.53 -2.00 0.31 0.03
C6 -1.05 -0.80 -0.55 -1.07 -0.88 -0.48 -1.56 -2.14 0.16 0.11
C7 -1.89 0.43 -0.76 -1.86 0.39 -0.75 3.98 1.09 -1.42 0.03
N8 -1.58 1.42 0.39 -1.60 1.36 0.31 -2.94 -5.24 -4.32 0.36
N9 -2.35 2.43 0.27 -2.46 2.47 0.28 -7.97 6.22 1.31 0.57
O10 -3.57 2.30 -0.28 -3.54 2.32 -0.26 4.40 0.09 1.41 0.08
O11 -2.07 3.48 0.93 -2.07 3.48 0.85 -0.13 -2.05 -1.87 0.07
C12 -0.32 1.73 0.46 -0.20 1.71 0.51 9.51 -0.01 4.02 0.67
C13 0.67 0.30 0.72 0.61 0.45 0.79 -3.70 4.89 3.94 0.62
H14 3.11 -1.12 -1.03 3.25 -1.17 -0.93 0.99 -1.27 1.10 0.16
H15 3.36 -2.61 0.10 3.51 -2.59 0.10 2.45 -3.93 0.12 0.14
H16 3.20 -0.97 0.85 3.18 -1.02 0.86 -0.36 -1.67 -1.82 0.04
H17 0.86 -0.24 -1.27 0.81 -0.18 -1.28 0.65 1.43 -2.12 0.04
H18 -1.44 -1.34 0.31 -1.43 -1.34 0.44 0.38 0.18 0.28 0.02
H19 -1.23 -1.54 -1.35 -1.23 -1.58 -1.30 0.08 0.66 -0.07 -0.01
H20 -2.89 0.22 -0.73 -2.93 0.18 -0.77 -2.61 -0.48 0.01 0.06
H21 -1.57 0.82 -1.83 -1.59 0.82 -1.73 -0.88 0.11 2.32 0.12
H22 0.29 2.26 -0.25 0.19 2.23 -0.38 -0.91 0.38 -1.62 0.15
H23 -0.11 2.38 1.36 -0.13 2.40 1.35 -0.36 -1.00 -0.66 0.00
H24 1.64 0.71 0.88 1.65 0.74 0.89 0.96 0.10 -0.24 0.01
H25 0.22 0.11 1.79 0.28 0.01 1.73 0.98 -0.94 -2.22 0.14

Sum of the work: 4.30 eV. Energy above the relaxed shape: 4.37 eV